**Calculated conformers (gas phase, atoms numbered as in the SMILES, hydrogens last, from a machine-learned potential, ±0.1 kcal/mol)**

CCO/C(=C\Oc1nncs1)c1cc[nH]c1

| conformer | shape | ΔE (kcal/mol) |
| --- | --- | --- |
| 1 | C1-C2-O3-C4 -69°; C2-O3-C4-C5 128°; C4-C5-O6-C7 -166°; C5-O6-C7-N8 3°; O3-C4-C12-C13 -39° | 0.00 |
| 2 | C1-C2-O3-C4 -159°; C2-O3-C4-C5 -32°; C4-C5-O6-C7 173°; C5-O6-C7-N8 0°; O3-C4-C12-C13 168° | 0.05 |
| 3 | C1-C2-O3-C4 -176°; C2-O3-C4-C5 -94°; C4-C5-O6-C7 177°; C5-O6-C7-N8 -3°; O3-C4-C12-C13 -169° | 0.10 |
| 4 | C1-C2-O3-C4 -74°; C2-O3-C4-C5 112°; C4-C5-O6-C7 -178°; C5-O6-C7-N8 -1°; O3-C4-C12-C13 161° | 0.13 |

CCO/C(=C/c1ccc(F)c([Si](C)(C)C)c1[N+](=O)[O-])c1nnsn1

| conformer | shape | ΔE (kcal/mol) |
| --- | --- | --- |
| 1 | C1-C2-O3-C4 178°; C2-O3-C4-C5 3°; C4-C5-C6-C7 50°; C9-C11-Si12-C13 36°; C11-C16-N17-O18 -60° | 0.00 |
| 2 | C1-C2-O3-C4 -177°; C2-O3-C4-C5 -3°; C4-C5-C6-C7 -49°; C9-C11-Si12-C13 -172°; C11-C16-N17-O18 73° | 0.16 |
| 3 | C1-C2-O3-C4 77°; C2-O3-C4-C5 5°; C4-C5-C6-C7 53°; C9-C11-Si12-C13 148°; C11-C16-N17-O18 -59° | 1.37 |
| 4 | C1-C2-O3-C4 -63°; C2-O3-C4-C5 135°; C4-C5-C6-C7 116°; C9-C11-Si12-C13 28°; C11-C16-N17-O18 -66° | 2.51 |
| 5 | C1-C2-O3-C4 -178°; C2-O3-C4-C5 126°; C4-C5-C6-C7 -56°; C9-C11-Si12-C13 -31°; C11-C16-N17-O18 -124° | 2.51 |

CCO/C(=C\c1ccc(F)c([Si](C)(C)C)c1[N+](=O)[O-])c1nnsn1

| conformer | shape | ΔE (kcal/mol) |
| --- | --- | --- |
| 1 | C1-C2-O3-C4 176°; C2-O3-C4-C5 101°; C4-C5-C6-C7 33°; C9-C11-Si12-C13 -29°; C11-C16-N17-O18 64° | 0.00 |
| 2 | C1-C2-O3-C4 -174°; C2-O3-C4-C5 -105°; C4-C5-C6-C7 -28°; C9-C11-Si12-C13 -39°; C11-C16-N17-O18 72° | 0.16 |
| 3 | C1-C2-O3-C4 68°; C2-O3-C4-C5 -112°; C4-C5-C6-C7 -35°; C9-C11-Si12-C13 -91°; C11-C16-N17-O18 117° | 0.44 |
| 4 | C1-C2-O3-C4 -66°; C2-O3-C4-C5 -70°; C4-C5-C6-C7 -35°; C9-C11-Si12-C13 176°; C11-C16-N17-O18 -83° | 0.98 |

CCO/C(=C/c1ccccc1)c1ccon1

| conformer | shape | ΔE (kcal/mol) |
| --- | --- | --- |
| 1 | C1-C2-O3-C4 175°; C2-O3-C4-C5 6°; C4-C5-C6-C7 46°; O3-C4-C12-C13 -138° | 0.00 |
| 2 | C1-C2-O3-C4 176°; C2-O3-C4-C5 2°; C4-C5-C6-C7 41°; O3-C4-C12-C13 45° | 0.62 |
| 3 | C1-C2-O3-C4 -85°; C2-O3-C4-C5 5°; C4-C5-C6-C7 -136°; O3-C4-C12-C13 -138° | 1.51 |
| 4 | C1-C2-O3-C4 177°; C2-O3-C4-C5 -130°; C4-C5-C6-C7 43°; O3-C4-C12-C13 -142° | 1.69 |
| 5 | C1-C2-O3-C4 -82°; C2-O3-C4-C5 1°; C4-C5-C6-C7 -142°; O3-C4-C12-C13 47° | 1.93 |